## Conformers of NC[C@@H]1C[C@@H](CO)N(C(F)(F)F)[C@@H](C=O)[C@H]1O, computed (gas phase, atoms numbered as in the SMILES, hydrogens last, from a machine-learned potential, ±0.004 eV)

conformer,shape,energy above the lowest (eV)
1,H18-N1-C2-C3 -54°; N1-C2-C3-C4 -167°; C4-C5-C6-O7 -177°; C5-C6-O7-H28 -39°; C5-N8-C9-F10 -66°; C2 on C3 equatorial; C6 on C5 axial; C9 on N8 axial; C14 on C13 axial; O17 on C16 equatorial; hydrogen bond N1-H···O17 2.29 Å; hydrogen bond O17-H···O15 1.99 Å,0.000
2,H18-N1-C2-C3 -59°; N1-C2-C3-C4 -62°; C4-C5-C6-O7 180°; C5-C6-O7-H28 -73°; C5-N8-C9-F10 -70°; C2 on C3 equatorial; C6 on C5 axial; C9 on N8 axial; C14 on C13 axial; O17 on C16 equatorial; hydrogen bond O7-H···O15 2.08 Å,0.077
3,H18-N1-C2-C3 77°; N1-C2-C3-C4 60°; C4-C5-C6-O7 179°; C5-C6-O7-H28 -72°; C5-N8-C9-F10 170°; C2 on C3 equatorial; C6 on C5 axial; C9 on N8 axial; C14 on C13 axial; O17 on C16 equatorial; hydrogen bond O7-H···O15 2.08 Å,0.097
4,H18-N1-C2-C3 -173°; N1-C2-C3-C4 -173°; C4-C5-C6-O7 57°; C5-C6-O7-H28 70°; C5-N8-C9-F10 71°; hydrogen bond O17-H···N1 1.86 Å,0.140
5,H18-N1-C2-C3 -164°; N1-C2-C3-C4 56°; C4-C5-C6-O7 57°; C5-C6-O7-H28 47°; C5-N8-C9-F10 166°; hydrogen bond O7-H···O15 2.11 Å,0.169